# Spring of single atoms of C and N, C12N12, computed

Start (Å):
C 1.58 1.09 0.32
N 0.65 1.94 0.50
C -0.73 1.93 0.83
N -1.68 1.12 1.17
C -2.08 -0.21 1.34
N -1.38 -1.24 1.71
C -0.43 -1.97 1.87
N 0.87 -1.86 2.26
C 1.76 -0.98 2.49
N 2.07 0.26 2.79
C 1.34 1.37 3.00
N 0.13 2.03 3.23
C -1.04 1.65 3.46
N -1.82 0.83 3.74
C -1.85 -0.50 4.04
N -1.21 -1.44 4.42
C -0.08 -2.09 4.60
N 1.18 -1.62 4.95
C 1.95 -0.59 5.09
N 1.95 0.74 5.38
C 1.06 1.75 5.61
N -0.11 2.01 6.00
C -1.39 1.50 6.29
N -1.96 0.50 6.48

Relaxed: C12N12
Energy released: 15.2 eV, ±2%

Heated to 2200 K, 1.5 ps at each temperature: C5N4, C4N4 and C3N4